## Effects of one substituent, calculated (gas phase, 298.15 K, from a machine-learned potential, ±0.5 kcal/mol)

### Addition of methanol to the carbonyl group with CO

substituent,molecule,product,reaction enthalpy (kcal/mol)
bromo,N#Cc1ccc(C(O)CC(=O)CBr)cc1,COC(O)(CBr)CC(O)c1ccc(C#N)cc1,-10.3
fluoro,N#Cc1ccc(C(O)CC(=O)CF)cc1,COC(O)(CF)CC(O)c1ccc(C#N)cc1,-9.3
mercapto,N#Cc1ccc(C(O)CC(=O)CS)cc1,COC(O)(CS)CC(O)c1ccc(C#N)cc1,-9.1
aminomethyl,N#Cc1ccc(C(O)CC(=O)CCN)cc1,COC(O)(CCN)CC(O)c1ccc(C#N)cc1,-8.7
difluoromethyl,N#Cc1ccc(C(O)CC(=O)CC(F)F)cc1,COC(O)(CC(F)F)CC(O)c1ccc(C#N)cc1,-8.7
H,CC(=O)CC(O)c1ccc(C#N)cc1,COC(C)(O)CC(O)c1ccc(C#N)cc1,-8.4
isopropenyl,C=C(C)CC(=O)CC(O)c1ccc(C#N)cc1,C=C(C)CC(O)(CC(O)c1ccc(C#N)cc1)OC,-6.6

### Bond dissociation enthalpy

substituent,molecule,product,bond dissociation enthalpy (kcal/mol)
4-methoxyphenyl,C=CCC(C#N)c1ccc(OC)cc1,C=CC[C](C#N)c1ccc(OC)cc1 + [H],80.6
phenyl,C=CCC(C#N)c1ccccc1,C=CC[C](C#N)c1ccccc1 + [H],81.8
dimethylphosphino,C=CCC(C#N)P(C)C,C=CC[C](C#N)P(C)C + [H],88.9
isopropyl,C=CCC(C#N)C(C)C,C=CC[C](C#N)C(C)C + [H],90.7
methylsulfonyl,C=CCC(C#N)S(C)(=O)=O,C=CC[C](C#N)S(C)(=O)=O + [H],92.7
acetoxy,C=CCC(C#N)OC(C)=O,C=CC[C](C#N)OC(C)=O + [H],92.9
H,C=CCCC#N,C=CC[CH]C#N + [H],93.3

substituent,molecule,product,bond dissociation enthalpy (kcal/mol)
cyclopropyl,O=Cc1ccc(C2CC2)[nH]1,O=Cc1c[c]c(C2CC2)[nH]1 + [H],119.3
aminomethyl,NCc1ccc(C=O)[nH]1,NCc1[c]cc(C=O)[nH]1 + [H],119.5
benzyl,O=Cc1ccc(Cc2ccccc2)[nH]1,O=Cc1c[c]c(Cc2ccccc2)[nH]1 + [H],119.5
H,O=Cc1ccc[nH]1,O=Cc1c[c]c[nH]1 + [H],119.7
methoxy,COc1ccc(C=O)[nH]1,COc1[c]cc(C=O)[nH]1 + [H],120.0
hydroxy,O=Cc1ccc(O)[nH]1,O=Cc1c[c]c(O)[nH]1 + [H],120.2
trifluoromethyl,O=Cc1ccc(C(F)(F)F)[nH]1,O=Cc1c[c]c(C(F)(F)F)[nH]1 + [H],120.6
methylsulfonyl,CS(=O)(=O)c1ccc(C=O)[nH]1,CS(=O)(=O)c1[c]cc(C=O)[nH]1 + [H],120.9
acetoxy,CC(=O)Oc1ccc(C=O)[nH]1,CC(=O)Oc1[c]cc(C=O)[nH]1 + [H],120.9
chloro,O=Cc1ccc(Cl)[nH]1,O=Cc1c[c]c(Cl)[nH]1 + [H],120.9
fluoro,O=Cc1ccc(F)[nH]1,O=Cc1c[c]c(F)[nH]1 + [H],121.4
nitro,O=Cc1ccc([N+](=O)[O-])[nH]1,O=Cc1c[c]c([N+](=O)[O-])[nH]1 + [H],121.8